**Proton affinities (calculated, gas phase, 298.15 K, ±2 kJ/mol)**

CC1CCC(=O)C(C(N)=O)C1:

ion formed: atom; proton affinity (kJ/mol)
CC1CCC(=O)C(C(N)=[OH+])C1: O; 914

CC1CCC(=O)C(C)C1:

CC1CCC(=[OH+])C(C)C1: O; 851